**Electron affinities of radicals, computed (gas phase, 298.15 K, ±2 kJ/mol)**

{"radical": "C[C](C#N)c1ccco1", "anion": "C[C-](C#N)c1ccco1", "electron_affinity_kj_per_mol": 154.0}
{"radical": "[CH2]C(=O)NC1C=C1C1CCC1", "anion": "[CH2-]C(=O)NC1C=C1C1CCC1", "electron_affinity_kj_per_mol": 155.0}
{"radical": "N#C[CH]CC(N)=NO", "anion": "N#C[CH-]CC(N)=NO", "electron_affinity_kj_per_mol": 182.3}
{"radical": "N#CCCC(N)=N[O]", "anion": "N#CCCC(N)=N[O-]", "electron_affinity_kj_per_mol": 191.7}
{"radical": "CCc1nc(C[O])ns1", "anion": "CCc1nc(C[O-])ns1", "electron_affinity_kj_per_mol": 206.9}
{"radical": "N#CCCC([NH])=NO", "anion": "N#CCCC([NH-])=NO", "electron_affinity_kj_per_mol": 223.3}
{"radical": "CC(=O)[N]C1C=C1C1CCC1", "anion": "CC(=O)[N-]C1C=C1C1CCC1", "electron_affinity_kj_per_mol": 233.6}